# Computed bond dissociation enthalpies (isolated molecules, 298.15 K, from a machine-learned potential, ±0.5 kcal/mol)

## C#CCC(C=C)(OC)OC

bond: radicals formed; bond dissociation enthalpy (kcal/mol)
C-C: [C]#C + [CH2]C(C=C)(OC)OC; 125.8
C-C: C#C[CH2] + C=C[C](OC)OC; 65.0
C-C: C#CC[C](OC)OC + [CH]=C (vinyl radical); 98.5
C-O: C#CC[C](C=C)OC + C[O] (methoxy radical); 77.6
C-O: C#CCC([O])(C=C)OC + [CH3] (methyl radical); 84.6
C-H: [C]#CCC(C=C)(OC)OC + [H] (hydrogen atom); 133.4
C-H: C#C[CH]C(C=C)(OC)OC + [H] (hydrogen atom); 91.0
C-H: C#CCC([C]=C)(OC)OC + [H] (hydrogen atom); 110.7
C-H: [CH]=CC(CC#C)(OC)OC + [H] (hydrogen atom); 111.5
C-H: C#CCC(C=C)(O[CH2])OC + [H] (hydrogen atom); 97.0

## C#CCC(OC)(OC)C(=O)OC

C-C: [C]#C + [CH2]C(OC)(OC)C(=O)OC; 125.5
C-C: C#C[CH2] + CO[C](OC)C(=O)OC; 67.7
C-O: C#CC[C](OC)C(=O)OC + C[O] (methoxy radical); 78.7
C-O: C#CCC([O])(OC)C(=O)OC + [CH3] (methyl radical); 82.9
C-C: C#CC[C](OC)OC + CO[C]=O; 85.8
C-O: C#CCC([C]=O)(OC)OC + C[O] (methoxy radical); 98.8
C-O: C#CCC(OC)(OC)C([O])=O + [CH3] (methyl radical); 87.4
C-H: [C]#CCC(OC)(OC)C(=O)OC + [H] (hydrogen atom); 133.5
C-H: C#C[CH]C(OC)(OC)C(=O)OC + [H] (hydrogen atom); 90.6
C-H: C#CCC(O[CH2])(OC)C(=O)OC + [H] (hydrogen atom); 97.5
C-H: C#CCC(OC)(OC)C(=O)O[CH2] + [H] (hydrogen atom); 100.6